Computed vibrations (isolated molecules, harmonic):

OCCCOCCCl, C5H11ClO2:

Harmonic vibrations (cm^-1): 40, 46, 104, 144, 160, 221, 300, 328, 388, 482, 505, 510, 705, 811, 866, 919, 938, 989, 1004, 1074, 1098, 1120, 1148, 1178, 1227, 1234, 1263, 1278, 1303, 1334, 1382, 1396, 1403, 1451, 1456, 1470, 1480, 1508, 1518, 1531, 2981, 2984, 2988, 3023, 3034, 3046, 3093, 3099, 3099, 3163, 3789
Zero-point energy: 428.3 kJ/mol
Entropy at 298.15 K (vibrations below 60 cm^-1 counted as 60): 406.8 J/(mol K)
Rotational constants (GHz): 2.563, 0.944, 0.731

O=S(=O)(NC1CCSCC1)c1ccc[nH]1, C9H14N2O2S2:

Harmonic vibrations (cm^-1): 31, 41, 59, 86, 119, 168, 176, 237, 251, 262, 285, 349, 387, 400, 418, 442, 461, 525, 550, 565, 595, 632, 646, 677, 681, 719, 748, 799, 832, 837, 893, 896, 900, 922, 953, 973, 1011, 1038, 1048, 1075, 1094, 1097, 1115, 1136, 1150, 1182, 1223, 1229, 1250, 1270, 1281, 1305, 1312, 1338, 1343, 1387, 1396, 1408, 1432, 1462, 1469, 1470, 1475, 1478, 1480, 1494, 1574, 3026, 3034, 3034, 3040, 3049, 3082, 3092, 3109, 3112, 3254, 3266, 3278, 3564, 3654
Zero-point energy: 616.8 kJ/mol
Entropy at 298.15 K (vibrations below 60 cm^-1 counted as 60): 498.6 J/(mol K)
Rotational constants (GHz): 0.801, 0.327, 0.263

C=C(C)C[C@H](F)N=O, C5H8FNO:

Harmonic vibrations (cm^-1): 30, 74, 101, 184, 197, 305, 323, 374, 420, 481, 537, 718, 781, 822, 871, 895, 924, 993, 1010, 1073, 1080, 1159, 1220, 1263, 1315, 1367, 1388, 1422, 1452, 1473, 1490, 1504, 1614, 1703, 3038, 3040, 3071, 3106, 3107, 3135, 3145, 3234
Zero-point energy: 331.6 kJ/mol
Entropy at 298.15 K (vibrations below 60 cm^-1 counted as 60): 388.1 J/(mol K)
Rotational constants (GHz): 4.478, 1.163, 0.989

O=C(/C=C/O)CC1CC1, C7H10O2:

Harmonic vibrations (cm^-1): 36, 62, 110, 111, 218, 222, 302, 358, 396, 459, 524, 562, 718, 778, 808, 826, 856, 903, 931, 974, 1005, 1015, 1050, 1071, 1076, 1133, 1149, 1160, 1200, 1230, 1266, 1286, 1330, 1348, 1408, 1436, 1462, 1477, 1522, 1671, 1755, 3012, 3052, 3142, 3147, 3167, 3189, 3222, 3229, 3242, 3814
Zero-point energy: 415.2 kJ/mol
Entropy at 298.15 K (vibrations below 60 cm^-1 counted as 60): 404.9 J/(mol K)
Rotational constants (GHz): 5.593, 0.639, 0.610